Deprotonation enthalpies of Sc1coc(S)n1 (calculated, isolated molecules, 298.15 K, from a machine-learned potential, ±0.4 kcal/mol)

{"ion_formed": "[S-]c1coc(S)n1", "atom": "S", "deprotonation_enthalpy_kcal_per_mol": 336.5}